Calculated dissociation curves of O=C(CO)C[SiH3] and C=C, Si···C (isolated molecules, molecules kept rigid in the shapes that they have in contact, zero with the same shapes far apart, machine-learned potential, ±0.4 kJ/mol)

| distance (Å) | interaction energy (kJ/mol) |
| --- | --- |
| 3.39 | -10.1 |
| 3.59 | -14.3 |
| 3.79 | -15.3 |
| 3.99 | -14.7 |
| 4.19 | -13.2 |
| 4.49 | -10.6 |
| 4.79 | -8.1 |
| 5.29 | -4.9 |
| 5.79 | -2.8 |
| 6.79 | -0.9 |
| 7.79 | -0.3 |
| 9.79 | 0.0 |